**Bonds broken and formed, computed (gas phase, 298.15 K, bond dissociation enthalpies in kcal/mol, machine-learned potential, ±0.6 kcal/mol)**

CC(=O)Nc1ccc2c(CN)c[nH]c2c1 + CCl (chloromethane) -> CCc1c[nH]c2cc(NC(C)=O)ccc12 + NCl
Broken: C-N in CC(=O)Nc1ccc2c(CN)c[nH]c2c1 72.7, C-Cl in CCl (chloromethane) 83.6
Formed: C-C in CCc1c[nH]c2cc(NC(C)=O)ccc12 76.7, N-Cl in NCl 61.3
ΔH = 156.3 - 138.0 = 18.3 kcal/mol